## Calculated acidities of hydroxymethylcyclohexane, OCC1CCCCC1 (gas phase, 298.15 K, ±0.5 kcal/mol)

ion formed	atom	deprotonation enthalpy (kcal/mol)
[O-]CC1CCCCC1	O	375.0